One bond to hydrogen stretched or pressed: computed positions (Å) and forces (eV/Å, ±0.009); atoms in the order of the SMILES, hydrogens last

| molecule | bond | relaxed length (Å) | length (Å) | force on H, away from its neighbour (eV/Å) | energy above the relaxed shape (eV) |
| --- | --- | --- | --- | --- | --- |
| CS/N=C\C=C/S(C)(=O)=O | C1–H12 | 1.089 | 1.197 | -2.688 | 0.163 |
| N[C@@H](CCO)CC1CC1 | C2–H12 | 1.099 | 1.209 | -2.405 | 0.148 |
| COC(=O)CNC(=O)CO[N+](=O)[O-] | C5–H18 | 1.091 | 1.003 | 3.705 | 0.149 |

CS/N=C\C=C/S(C)(=O)=O

| atom | x (Å) | y (Å) | z (Å) | Fx (eV/Å) | Fy (eV/Å) | Fz (eV/Å) |
| --- | --- | --- | --- | --- | --- | --- |
| C1 | -2.494 | -2.025 | -2.852 | 0.357 | -0.766 | -2.272 |
| S2 | -1.056 | -1.037 | -2.446 | 0.023 | -0.025 | -0.067 |
| N3 | -1.514 | -0.621 | -0.883 | -0.038 | -0.033 | -0.037 |
| C4 | -0.790 | 0.175 | -0.175 | 0.030 | 0.025 | 0.014 |
| C5 | 0.445 | 0.813 | -0.621 | -0.026 | -0.015 | -0.010 |
| C6 | 1.354 | 1.426 | 0.151 | 0.009 | 0.000 | 0.009 |
| S7 | 1.267 | 1.582 | 1.908 | -0.030 | 0.023 | 0.018 |
| C8 | 1.722 | -0.024 | 2.483 | -0.008 | -0.032 | -0.010 |
| O9 | 2.300 | 2.501 | 2.280 | -0.005 | -0.002 | -0.001 |
| O10 | -0.091 | 1.816 | 2.304 | 0.029 | -0.006 | -0.011 |
| H11 | -2.569 | -2.868 | -2.173 | 0.013 | -0.061 | -0.067 |
| H12 | -2.328 | -2.418 | -3.970 | -0.364 | 0.883 | 2.513 |
| H13 | -3.392 | -1.417 | -2.806 | -0.008 | -0.015 | -0.092 |
| H14 | -1.151 | 0.388 | 0.823 | 0.002 | 0.001 | 0.010 |
| H15 | 0.646 | 0.778 | -1.686 | -0.002 | -0.001 | -0.003 |
| H16 | 2.248 | 1.871 | -0.263 | 0.005 | 0.003 | -0.002 |
| H17 | 0.987 | -0.746 | 2.137 | 0.007 | 0.007 | 0.003 |
| H18 | 2.717 | -0.265 | 2.120 | 0.006 | 0.006 | -0.001 |
| H19 | 1.717 | 0.038 | 3.569 | -0.002 | 0.008 | 0.007 |

N[C@@H](CCO)CC1CC1

| atom | x (Å) | y (Å) | z (Å) | Fx (eV/Å) | Fy (eV/Å) | Fz (eV/Å) |
| --- | --- | --- | --- | --- | --- | --- |
| N1 | 0.887 | 0.001 | -1.400 | 0.036 | 0.058 | 0.156 |
| C2 | 0.545 | 0.891 | -0.279 | 1.766 | 0.825 | 0.753 |
| C3 | -0.322 | 2.041 | -0.792 | 0.112 | 0.032 | 0.031 |
| C4 | -1.672 | 1.626 | -1.359 | 0.009 | -0.055 | 0.031 |
| O5 | -1.564 | 0.807 | -2.506 | -0.012 | 0.003 | -0.007 |
| C6 | -0.142 | 0.078 | 0.811 | 0.099 | 0.064 | 0.030 |
| C7 | 0.758 | -0.952 | 1.440 | 0.016 | -0.047 | 0.032 |
| C8 | 0.149 | -2.089 | 2.206 | -0.038 | 0.006 | -0.047 |
| C9 | 0.807 | -2.351 | 0.879 | 0.003 | 0.012 | 0.010 |
| H10 | 1.418 | -0.791 | -1.061 | -0.023 | 0.017 | -0.009 |
| H11 | 1.472 | 0.490 | -2.066 | 0.005 | 0.017 | -0.014 |
| H12 | 1.538 | 1.377 | 0.210 | -1.998 | -0.959 | -0.936 |
| H13 | 0.230 | 2.581 | -1.567 | -0.005 | 0.000 | 0.006 |
| H14 | -0.487 | 2.741 | 0.030 | 0.004 | -0.001 | -0.002 |
| H15 | -2.264 | 1.127 | -0.583 | 0.001 | 0.008 | -0.010 |
| H16 | -2.225 | 2.516 | -1.656 | 0.001 | 0.013 | -0.005 |
| H17 | -0.839 | 0.190 | -2.328 | -0.007 | 0.003 | -0.003 |
| H18 | -1.017 | -0.426 | 0.392 | 0.003 | 0.003 | -0.022 |
| H19 | -0.505 | 0.767 | 1.579 | 0.009 | 0.000 | -0.005 |
| H20 | 1.692 | -0.568 | 1.833 | -0.011 | 0.012 | -0.010 |
| H21 | 0.650 | -2.435 | 3.096 | 0.013 | -0.004 | 0.022 |
| H22 | -0.930 | -2.135 | 2.243 | 0.020 | -0.001 | 0.004 |
| H23 | 1.751 | -2.876 | 0.881 | -0.003 | 0.007 | -0.001 |
| H24 | 0.163 | -2.569 | 0.040 | -0.003 | -0.011 | 0.000 |

COC(=O)CNC(=O)CO[N+](=O)[O-]

| atom | x (Å) | y (Å) | z (Å) | Fx (eV/Å) | Fy (eV/Å) | Fz (eV/Å) |
| --- | --- | --- | --- | --- | --- | --- |
| C1 | -2.400 | -3.551 | -0.364 | -0.010 | -0.013 | 0.010 |
| O2 | -1.649 | -2.744 | 0.555 | 0.018 | 0.009 | 0.007 |
| C3 | -1.089 | -1.664 | 0.014 | -0.065 | 0.062 | -0.048 |
| O4 | -1.175 | -1.357 | -1.148 | 0.005 | -0.015 | 0.023 |
| C5 | -0.332 | -0.875 | 1.050 | -2.452 | 1.994 | -1.474 |
| N6 | 0.268 | 0.267 | 0.414 | 0.044 | 0.100 | -0.039 |
| C7 | 0.976 | 1.149 | 1.140 | -0.030 | -0.047 | -0.014 |
| O8 | 1.156 | 1.051 | 2.341 | -0.008 | 0.003 | -0.021 |
| C9 | 1.582 | 2.331 | 0.407 | 0.016 | 0.002 | 0.002 |
| O10 | 1.252 | 2.232 | -0.985 | 0.006 | 0.006 | 0.013 |
| N11 | 1.800 | 3.276 | -1.759 | -0.020 | -0.026 | -0.035 |
| O12 | 2.450 | 4.106 | -1.178 | 0.011 | 0.016 | 0.015 |
| O13 | 1.530 | 3.179 | -2.919 | 0.001 | 0.007 | 0.009 |
| H14 | -3.234 | -2.981 | -0.765 | 0.004 | -0.003 | -0.001 |
| H15 | -1.764 | -3.880 | -1.179 | 0.007 | -0.006 | -0.008 |
| H16 | -2.753 | -4.395 | 0.216 | -0.002 | 0.010 | -0.006 |
| H17 | -1.016 | -0.573 | 1.842 | -0.082 | 0.053 | -0.016 |
| H18 | 0.360 | -1.463 | 1.476 | 2.571 | -2.160 | 1.566 |
| H19 | 0.132 | 0.383 | -0.578 | -0.009 | 0.009 | 0.018 |
| H20 | 1.184 | 3.249 | 0.832 | -0.005 | -0.002 | 0.001 |
| H21 | 2.659 | 2.310 | 0.548 | 0.001 | 0.002 | -0.001 |